## Geometry and vibrations, computed (isolated molecules, Å, at the energy minimum)

### BrC1=CCC[C@H]1Oc1ccccc1, C11H11BrO

Frequencies (harmonic, cm-1): 32, 55, 88, 104, 155, 205, 230, 300, 322, 375, 420, 458, 518, 536, 619, 622, 704, 715, 764, 789, 824, 834, 860, 877, 899, 932, 957, 978, 997, 1011, 1019, 1046, 1050, 1085, 1099, 1111, 1170, 1192, 1196, 1240, 1271, 1280, 1302, 1327, 1337, 1359, 1360, 1391, 1478, 1491, 1501, 1532, 1635, 1652, 1670, 3048, 3053, 3068, 3092, 3127, 3184, 3191, 3205, 3212, 3216, 3218
Zero-point energy: 506 kJ/mol
Entropy at 298.15 K (vibrations below 60 cm^-1 counted as 60): 452.5 J/(mol K)
Rotational constants (GHz): 1.087, 0.314, 0.267

24
BrC1=CCC[C@H]1Oc1ccccc1 C11H11BrO
H 1.592 -3.000 -0.004
C 1.207 -2.744 0.984
C -0.617 2.484 -2.433
H 0.163 4.428 -1.934
H 1.326 -0.949 2.192
H 1.887 -3.178 1.716
H -0.924 2.770 -3.429
Br -2.936 -2.402 1.221
C -0.840 1.189 -1.999
C -0.198 -3.254 1.140
C -0.429 -0.907 0.945
H 0.482 1.453 1.124
H -0.459 -4.298 1.218
O -0.715 -0.490 -0.387
C 0.162 1.728 0.131
C -0.452 0.807 -0.713
H -0.824 -0.166 1.642
C 0.375 3.032 -0.319
C -0.008 3.417 -1.594
C 1.059 -1.221 1.170
H -1.316 0.455 -2.633
C -1.072 -2.250 1.128
H 1.685 -0.645 0.493
H 0.852 3.742 0.341

### C#CC1=CCC[C@H]1C, C8H10

Frequencies (harmonic, cm-1): 98, 136, 164, 237, 287, 331, 413, 499, 523, 606, 622, 644, 650, 782, 829, 860, 919, 947, 972, 1027, 1053, 1104, 1136, 1175, 1216, 1248, 1277, 1321, 1334, 1340, 1375, 1414, 1487, 1502, 1504, 1507, 1655, 2156, 3006, 3025, 3033, 3046, 3084, 3106, 3110, 3118, 3206, 3464
Zero-point energy: 404 kJ/mol
Entropy at 298.15 K (vibrations below 60 cm^-1 counted as 60): 363.3 J/(mol K)
Rotational constants (GHz): 3.335, 1.761, 1.210

18
C#CC1=CCC[C@H]1C C8H10
C 1.015 -1.094 -1.461
H 2.049 -1.422 -1.571
C 0.011 0.767 -0.428
H -0.121 -2.524 -0.225
H 1.162 -1.658 0.616
H 0.299 -0.065 2.228
C 0.381 -1.562 -0.141
H -1.073 -1.178 2.255
H -1.575 -0.614 -0.115
C 0.881 0.400 -1.381
C -0.397 2.096 -0.129
C -0.682 -0.270 1.797
H -1.105 4.183 0.414
H 1.382 1.089 -2.045
H 0.468 -1.472 -2.329
H -1.344 0.555 2.057
C -0.573 -0.436 0.291
C -0.779 3.203 0.168

### C#CC1=CCC[C@H]1C(C)C, C10H14

Frequencies (harmonic, cm-1): 71, 84, 112, 156, 214, 221, 253, 272, 335, 341, 416, 494, 507, 548, 610, 621, 649, 655, 792, 830, 865, 892, 932, 944, 954, 978, 1016, 1028, 1046, 1115, 1161, 1172, 1204, 1220, 1250, 1275, 1302, 1319, 1340, 1356, 1372, 1390, 1408, 1425, 1486, 1492, 1500, 1508, 1513, 1516, 1658, 2155, 2993, 3023, 3026, 3028, 3035, 3062, 3081, 3100, 3105, 3109, 3115, 3118, 3205, 3462
Zero-point energy: 553 kJ/mol
Entropy at 298.15 K (vibrations below 60 cm^-1 counted as 60): 418.7 J/(mol K)
Rotational constants (GHz): 1.537, 1.278, 0.819

24
C#CC1=CCC[C@H]1C(C)C C10H14
H 3.291 0.287 -0.206
C -0.647 -1.109 3.280
H -1.226 2.629 -0.717
C -1.664 -0.811 -0.684
C 0.312 0.558 0.178
H 0.765 -0.278 -1.764
C 1.258 0.349 -1.020
C 2.481 -0.401 -0.465
C 1.946 -1.049 0.779
H -1.420 -1.625 -0.002
H -2.745 -0.796 -0.818
H 2.893 -1.120 -1.173
H -2.619 1.700 -1.278
C -1.543 1.660 -1.107
H 0.521 1.527 0.646
C 0.766 -0.525 1.139
H 2.475 -1.803 1.344
H -1.221 -1.339 4.143
H 1.525 1.286 -1.505
H -1.708 0.712 0.799
C 0.025 -0.860 2.307
H -1.219 -1.036 -1.654
C -1.187 0.533 -0.146
H -1.059 1.513 -2.074